Electron affinities of radicals, computed (isolated molecules, 298.15 K, ±2 kJ/mol):

radical	anion	electron affinity (kJ/mol)
C=C[N]C(C=C)C(C)C	C=C[N-]C(C=C)C(C)C	135.1
C=C[N]C(C=C)C(F)F	C=C[N-]C(C=C)C(F)F	168.7
C=C[N]C(C=C)C1CC1	C=C[N-]C(C=C)C1CC1	142.3